Electron affinities of radicals (computed, isolated molecules, 298.15 K, ±0.6 kcal/mol)

radical,anion,electron affinity (kcal/mol)
COC(=O)[C]1CCC(C=O)CC1NC(C)=O,COC(=O)[C-]1CCC(C=O)CC1NC(C)=O,52.9
COC(=O)C1CC[C](C=O)CC1NC(C)=O,COC(=O)C1CC[C-](C=O)CC1NC(C)=O,51.7
COC(=O)C1CCC(C=O)CC1[N]C(C)=O,COC(=O)C1CCC(C=O)CC1[N-]C(C)=O,72.0
[CH2]C(=O)NC1CC(C=O)CCC1C(=O)OC,[CH2-]C(=O)NC1CC(C=O)CCC1C(=O)OC,44.0
N#CN1CCC(C[O])CC1=O,N#CN1CCC(C[O-])CC1=O,62.7
N#CN1CCC(CO)[CH]C1=O,N#CN1CCC(CO)[CH-]C1=O,55.4
[O]c1cc(Cl)ccn1,[O-]c1cc(Cl)ccn1,71.1
[CH2]C(=O)OC=CCCc1ccccc1,[CH2-]C(=O)OC=CCCc1ccccc1,48.0